Electron affinities of radicals (computed, gas phase, 298.15 K, machine-learned potential, ±1.8 kJ/mol)

radical	anion	electron affinity (kJ/mol)
[O]c1cncnn1	[O-]c1cncnn1	336.6